**Conformers (computed, isolated molecules, atoms numbered as in the SMILES, hydrogens last, from a machine-learned potential, ±0.4 kJ/mol)**

**CC[C@H]1CC[C@H](N[C@@H]2CCCC[C@@H]2C[C@@H](O)NC)CC1**

conformer: shape | energy above the lowest (kJ/mol)
1: C1-C2-C3-C4 179°; C5-C6-N7-C8 179°; C6-N7-C8-C9 -57°; C12-C13-C14-C15 -176°; C13-C14-C15-O16 -179° | 0.0
2: C1-C2-C3-C4 179°; C5-C6-N7-C8 -179°; C6-N7-C8-C9 -51°; C12-C13-C14-C15 -174°; C13-C14-C15-O16 81°; hydrogen bond O16-H···N7 1.88 Å | 2.5
3: C1-C2-C3-C4 62°; C5-C6-N7-C8 178°; C6-N7-C8-C9 -59°; C12-C13-C14-C15 73°; C13-C14-C15-O16 59° | 7.5
4: C1-C2-C3-C4 174°; C5-C6-N7-C8 173°; C6-N7-C8-C9 -56°; C12-C13-C14-C15 176°; C13-C14-C15-O16 -176° | 11.3
5: C1-C2-C3-C4 167°; C5-C6-N7-C8 170°; C6-N7-C8-C9 -56°; C12-C13-C14-C15 66°; C13-C14-C15-O16 54° | 15.5

**CC[C@H]1CC[C@H](N[C@@H]2CCCC[C@@H]2C[C@H](O)NC)CC1**

1: C1-C2-C3-C4 58°; C5-C6-N7-C8 56°; C6-N7-C8-C9 -167°; C12-C13-C14-C15 163°; C13-C14-C15-O16 76°; hydrogen bond O16-H···N7 1.77 Å | 0.0
2: C1-C2-C3-C4 63°; C5-C6-N7-C8 165°; C6-N7-C8-C9 -82°; C12-C13-C14-C15 175°; C13-C14-C15-O16 -60° | 12.8
3: C1-C2-C3-C4 72°; C5-C6-N7-C8 167°; C6-N7-C8-C9 -144°; C12-C13-C14-C15 61°; C13-C14-C15-O16 -177° | 17.2
4: C1-C2-C3-C4 72°; C5-C6-N7-C8 176°; C6-N7-C8-C9 -67°; C12-C13-C14-C15 133°; C13-C14-C15-O16 -69° | 24.3
5: C1-C2-C3-C4 -63°; C5-C6-N7-C8 125°; C6-N7-C8-C9 -73°; C12-C13-C14-C15 62°; C13-C14-C15-O16 177° | 26.0

**CC[C@@H]1CC[C@@H](NC[C@@H]2NCCC[C@@H]2C)c2snnc21**

1: C1-C2-C3-C4 -69°; C5-C6-N7-C8 -67°; C6-N7-C8-C9 170°; N7-C8-C9-N10 -65°; C8 on C9 equatorial; C15 on C14 axial | 0.0
2: C1-C2-C3-C4 67°; C5-C6-N7-C8 -155°; C6-N7-C8-C9 -176°; N7-C8-C9-N10 -51°; C8 on C9 axial; C15 on C14 equatorial | 5.7
3: C1-C2-C3-C4 -161°; C5-C6-N7-C8 -154°; C6-N7-C8-C9 -175°; N7-C8-C9-N10 -50°; C8 on C9 axial; C15 on C14 equatorial | 8.4
4: C1-C2-C3-C4 -62°; C5-C6-N7-C8 -70°; C6-N7-C8-C9 106°; N7-C8-C9-N10 180°; C8 on C9 equatorial; C15 on C14 axial | 8.5
5: C1-C2-C3-C4 60°; C5-C6-N7-C8 -62°; C6-N7-C8-C9 -173°; N7-C8-C9-N10 179°; C8 on C9 equatorial; C15 on C14 axial | 10.0

**CC[C@@H]1CC[C@@H](NC[C@H]2NCCC[C@@H]2C)c2snnc21**

1: C1-C2-C3-C4 -171°; C5-C6-N7-C8 -163°; C6-N7-C8-C9 174°; N7-C8-C9-N10 -67°; C8 on C9 equatorial; C15 on C14 equatorial | 0.0
2: C1-C2-C3-C4 -67°; C5-C6-N7-C8 -85°; C6-N7-C8-C9 168°; N7-C8-C9-N10 -67°; C8 on C9 equatorial; C15 on C14 equatorial | 0.0
3: C1-C2-C3-C4 -62°; C5-C6-N7-C8 52°; C6-N7-C8-C9 -176°; N7-C8-C9-N10 57°; C8 on C9 axial; C15 on C14 axial | 3.5
4: C1-C2-C3-C4 -64°; C5-C6-N7-C8 56°; C6-N7-C8-C9 168°; N7-C8-C9-N10 -67°; C8 on C9 equatorial; C15 on C14 equatorial | 6.2
5: C1-C2-C3-C4 -61°; C5-C6-N7-C8 51°; C6-N7-C8-C9 168°; N7-C8-C9-N10 163°; C8 on C9 axial; C15 on C14 axial | 8.0